**Reaction thermochemistry (calculated, isolated molecules, 298.15 K, from a machine-learned potential, ±0.6 kcal/mol)**

| reaction | type | reaction enthalpy (kcal/mol) | ΔG (kcal/mol) |
| --- | --- | --- | --- |
| C=CC1CCN(C2CC2)C1 + hydrogen, [H][H] = C=CC1CCN(CCC)C1 | opening of the three-membered ring with hydrogen | -35.1 | -27.3 |
| C=CC1CCN(C2CC2)C1 + methane, C = ethylene, C=C + CC1CCN(C2CC2)C1 | exchange of groups with methane | 5.2 | 4.5 |
| C=CC1CCN(C2CC2)C1 + 1,3-butadiene, C=CC=C = C1=CCC(C2CCN(C3CC3)C2)CC1 | Diels-Alder reaction with 1,3-butadiene | -39.1 | -23.8 |
| C=CC1CCN(C2CC2)C1 + hydrogen bromide, Br = CC(Br)C1CCN(C2CC2)C1 | addition of hydrogen bromide to the C=C bond | -19.9 | -8.8 |
| C=CC1CCN(C2CC2)C1 + hydrogen chloride, Cl = ClCCC1CCN(C2CC2)C1 | addition of hydrogen chloride to the C=C bond | -15.0 | -3.8 |
| C=CC1CCN(C2CC2)C1 + chlorine, ClCl = C=CC1CCN(C2(Cl)CC2)C1 + hydrogen chloride, Cl | chlorination of a saturated carbon | -33.4 | -32.7 |
| C=CC1CCN(C2CC2)C1 + hydrogen, [H][H] = C=CC1CCN(C(C)C)C1 | opening of the three-membered ring with hydrogen | -37.0 | -28.9 |
| C=CC1CCN(C2CC2)C1 + water, O = CC(O)C1CCN(C2CC2)C1 | addition of water to the C=C bond | -14.4 | -2.3 |